## Computed reaction enthalpies from bond strengths (gas phase, 298.15 K, bond dissociation enthalpies in kJ/mol, from a machine-learned potential, ±2 kJ/mol)

CC(C)(CC(=O)O)C(N)=O + hydrogen ([H][H]) → CC(C)(C)C(N)=O + formic acid (O=CO); broken C-C in CC(C)(CC(=O)O)C(N)=O 388, H-H in hydrogen ([H][H]) 435; formed C-H in CC(C)(C)C(N)=O 420, C-H in formic acid (O=CO) 412; ΔH 823 - 832 = -9 kJ/mol